# Conformers (computed, isolated molecules, atoms numbered as in the SMILES, hydrogens last, from a machine-learned potential, ±0.4 kJ/mol)

## CC(C)[C@]12NC[C@@H]1CCCCO2

conformer: shape | energy above the lowest (kJ/mol)
1: C1-C2-C4-N5 -72° | 0.0
2: C1-C2-C4-N5 49° | 5.8
3: C1-C2-C4-N5 -60° | 15.4
4: C1-C2-C4-N5 161° | 18.9
5: C1-C2-C4-N5 159° | 22.5

## CC(C)[C@]12SCC[C@](O)(CCO)[C@@]1(C(N)=O)CSC[C@@H]2Br

1: C1-C2-C4-S5 59°; C7-C8-O9-H33 167°; C7-C8-C10-C11 55°; C8-C10-C11-O12 -85°; C10-C11-O12-H38 -178°; C2 on C4 equatorial; C20 on C4 axial; O9 on C8 axial; C10 on C8 equatorial; C14 on C13 axial; C17 on C13 equatorial; C2 on C4 axial; S5 on C4 equatorial; C8 on C13 axial; C14 on C13 equatorial; Br21 on C20 equatorial | 0.0
2: C1-C2-C4-S5 62°; C7-C8-O9-H33 -166°; C7-C8-C10-C11 175°; C8-C10-C11-O12 -48°; C10-C11-O12-H38 180°; C2 on C4 equatorial; C20 on C4 axial; O9 on C8 axial; C10 on C8 equatorial; C14 on C13 axial; C17 on C13 equatorial; C2 on C4 axial; S5 on C4 equatorial; C8 on C13 axial; C14 on C13 equatorial; Br21 on C20 equatorial; hydrogen bond O9-H···O12 2.00 Å | 1.5
3: C1-C2-C4-S5 70°; C7-C8-O9-H33 174°; C7-C8-C10-C11 52°; C8-C10-C11-O12 -85°; C10-C11-O12-H38 -179°; C2 on C4 equatorial; C20 on C4 axial; O9 on C8 axial; C10 on C8 equatorial; C14 on C13 axial; C17 on C13 equatorial; C2 on C4 axial; S5 on C4 equatorial; C8 on C13 axial; C14 on C13 equatorial; Br21 on C20 equatorial | 7.2
4: C1-C2-C4-S5 61°; C7-C8-O9-H33 164°; C7-C8-C10-C11 169°; C8-C10-C11-O12 -157°; C10-C11-O12-H38 64°; C2 on C4 equatorial; C20 on C4 axial; O9 on C8 axial; C10 on C8 equatorial; C14 on C13 axial; C17 on C13 equatorial; C2 on C4 axial; S5 on C4 equatorial; C8 on C13 axial; C14 on C13 equatorial; Br21 on C20 equatorial | 7.3
5: C1-C2-C4-S5 -66°; C7-C8-O9-H33 -60°; C7-C8-C10-C11 98°; C8-C10-C11-O12 -55°; C10-C11-O12-H38 -176°; C2 on C4 equatorial; C20 on C4 axial; O9 on C8 axial; C10 on C8 equatorial; C14 on C13 axial; C17 on C13 equatorial; C2 on C4 axial; S5 on C4 equatorial; C8 on C13 axial; C14 on C13 equatorial; Br21 on C20 equatorial; hydrogen bond O9-H···O12 1.99 Å | 12.7

## CC(C)[C@]12SCC[C@@](O)(CCO)[C@]1(C(N)=O)CSC[C@H]2Br

1: C1-C2-C4-S5 -46°; C7-C8-O9-H33 82°; C7-C8-C10-C11 -60°; C8-C10-C11-O12 -60°; C10-C11-O12-H38 -74°; hydrogen bond O9-H···O12 1.84 Å | 0.0
2: C1-C2-C4-S5 -65°; C7-C8-O9-H33 145°; C7-C8-C10-C11 -172°; C8-C10-C11-O12 52°; C10-C11-O12-H38 -173°; hydrogen bond O9-H···O12 1.84 Å | 3.9
3: C1-C2-C4-S5 173°; C7-C8-O9-H33 162°; C7-C8-C10-C11 -51°; C8-C10-C11-O12 86°; C10-C11-O12-H38 175° | 5.0
4: C1-C2-C4-S5 -45°; C7-C8-O9-H33 165°; C7-C8-C10-C11 -57°; C8-C10-C11-O12 83°; C10-C11-O12-H38 66° | 18.0
5: C1-C2-C4-S5 -45°; C7-C8-O9-H33 159°; C7-C8-C10-C11 -56°; C8-C10-C11-O12 -166°; C10-C11-O12-H38 -175° | 19.4